# Reaction enthalpies from bond strengths, computed (gas phase, 298.15 K, bond dissociation enthalpies in kcal/mol, ±0.6 kcal/mol)

NC(O)(CCl)CCO + chlorine (ClCl) → hydrogen chloride (Cl) + NC(O)(CCl)CC(O)Cl
Broken: H-C in NC(O)(CCl)CCO 92.3, Cl-Cl in chlorine (ClCl) 57.8
Formed: H-Cl in hydrogen chloride (Cl) 103.0, C-Cl in NC(O)(CCl)CC(O)Cl 80.3
ΔH = 150.1 - 183.3 = -33.2 kcal/mol

NC(O)(C[N+](=O)[O-])c1ccncc1 + hydrogen ([H][H]) → nitromethane (C[N+](=O)[O-]) + NC(O)c1ccncc1
Broken: C-C in NC(O)(C[N+](=O)[O-])c1ccncc1 73.6, H-H in hydrogen ([H][H]) 104.1
Formed: C-H in nitromethane (C[N+](=O)[O-]) 101.0, C-H in NC(O)c1ccncc1 80.2
ΔH = 177.7 - 181.2 = -3.5 kcal/mol

NC(O)(Cc1ccccc1)C[N+](=O)[O-] + bromine (BrBr) → NC(O)(Br)C[N+](=O)[O-] + BrCc1ccccc1
Broken: C-C in NC(O)(Cc1ccccc1)C[N+](=O)[O-] 73.8, Br-Br in bromine (BrBr) 46.0
Formed: C-Br in NC(O)(Br)C[N+](=O)[O-] 64.8, C-Br in BrCc1ccccc1 58.5
ΔH = 119.8 - 123.3 = -3.5 kcal/mol

NC(O)(Cc1ccccc1)OC(F)(F)F + hydrogen sulfide (S) → NS + OC(Cc1ccccc1)OC(F)(F)F
Broken: N-C in NC(O)(Cc1ccccc1)OC(F)(F)F 93.1, S-H in hydrogen sulfide (S) 90.9
Formed: N-S in NS 66.6, C-H in OC(Cc1ccccc1)OC(F)(F)F 98.4
ΔH = 184.0 - 165.0 = 19.0 kcal/mol

NC(O)(Cc1ccco1)C1CO1 + methane (C) → CC(N)(O)C1CO1 + 2-methylfuran (Cc1ccco1)
Broken: C-C in NC(O)(Cc1ccco1)C1CO1 70.9, C-H in methane (C) 104.7
Formed: C-C in CC(N)(O)C1CO1 86.6, C-H in 2-methylfuran (Cc1ccco1) 87.0
ΔH = 175.6 - 173.6 = 2.0 kcal/mol